Computed reaction enthalpies from bond strengths (isolated molecules, 298.15 K, bond dissociation enthalpies in kJ/mol, machine-learned potential, ±2 kJ/mol)

CS(=O)(=O)Oc1ccc(CN)o1 + Cl → CS(=O)(=O)Oc1cc(Cl)c(CN)o1 + [H][H]
Broken: C-H in CS(=O)(=O)Oc1ccc(CN)o1 502.3, Cl-H in Cl 431.1
Formed: C-Cl in CS(=O)(=O)Oc1cc(Cl)c(CN)o1 422.3, H-H in [H][H] 435.4
ΔH = 933.4 - 857.7 = 75.7 kJ/mol